# Heats of reaction, calculated (gas phase, 298.15 K, ±0.4 to 1 kcal/mol)

reaction: reaction enthalpy (kcal/mol); ΔG (kcal/mol)
- C=CSC(C=C)c1ccccc1 + [H][H] (hydrogen) = C=CC(SCC)c1ccccc1: -30.2; -21.3
- CC(O)=COc1ccccc1 + C=CC=C (1,3-butadiene) = CC1(O)CC=CCC1Oc1ccccc1: -39.1; -23.3
- CN=C(CP(C)C)P(C)C + ClCl (chlorine) = CN=C(CP(C)C)P(C)CCl + Cl (hydrogen chloride): -27.2; -26.9
- C=Cc1ccccc1C(N)=O + Cl (hydrogen chloride) = NC(=O)c1ccccc1CCCl: -14.8; -3.9
- CC(C)(C)CC(=O)NCC1CC1 + C (methane) = CCC(C)(C)C + O=CNCC1CC1: 9.7; 6.7
- [C-]#[N+]CC(F)F = N#CCC(F)F: -23.3; -23.1
- CC(C)c1ccnc(Br)n1 + O[N+](=O)[O-] (nitric acid) = CC(C)c1cc([N+](=O)[O-])nc(Br)n1 + O (water): -25.6; -24.2
- CC(=O)NN1CCOC(Cc2ccccc2)C1 + ClCl (chlorine) = CC(=O)NN1CCOC(C(Cl)c2ccccc2)C1 + Cl (hydrogen chloride): -26.4; -25.7